# Proton affinities, calculated (isolated molecules, 298.15 K, ±3 kJ/mol)

## CC(=O)OCNC(=O)C(C)CS(C)(=O)=O

ion formed: atom, proton affinity (kJ/mol)
CC(=O)OCNC(=[OH+])C(C)CS(C)(=O)=O: O, 929
CC(=[OH+])OCNC(=O)C(C)CS(C)(=O)=O: O, 886
CC(=O)[OH+]CNC(=O)C(C)CS(C)(=O)=O: O, 854

## CC(=O)OCNC(=O)C(CC=O)C(N)=O

CC(=O)OCNC(=[OH+])C(CC=O)C(N)=O: O, 928
CC(=O)OCNC(=O)C(CC=O)C(N)=[OH+]: O, 927

## CC(=O)OCNC(=O)C(CO)CN(C)C

CC(=O)OCNC(=O)C(CO)C[NH+](C)C: N, 992